## Geometry and vibrations (calculated, isolated molecules, Å, at the energy minimum)

### O=C1O[C@H](Cl)C[C@H]1C(F)(F)F, C5H4ClF3O2

Harmonic vibrations (cm^-1): 57, 69, 97, 144, 189, 308, 336, 373, 409, 486, 518, 570, 595, 674, 691, 738, 783, 831, 925, 979, 1002, 1065, 1107, 1142, 1185, 1202, 1234, 1283, 1296, 1312, 1336, 1373, 1414, 1495, 1885, 3079, 3096, 3170, 3172
Zero-point energy: 249 kJ/mol
Entropy at 298.15 K (vibrations below 60 cm^-1 counted as 60): 411.8 J/(mol K)
Rotational constants (GHz): 1.751, 0.632, 0.547

15
O=C1O[C@H](Cl)C[C@H]1C(F)(F)F C5H4ClF3O2
Cl 1.6102 0.2550 -2.5437
F -0.9884 -0.3611 2.1581
H 0.3318 -1.6707 -1.0143
C 0.1416 1.4095 0.2225
H -1.1480 0.2701 -1.0351
C 0.5462 -0.8818 -0.3029
F -2.5873 0.5672 1.0497
H 0.8254 -1.3200 0.6552
C -1.5748 -0.2846 0.9593
O 1.4586 1.2664 -0.1296
H 2.6710 -0.3050 -0.5350
O -0.2840 2.4050 0.7079
F -2.0822 -1.4945 0.6882
C -0.5894 0.1125 -0.1123
C 1.6694 0.0319 -0.7679

### O=C1O[C@H](Cl)C[C@H]1Cl, C4H4Cl2O2

Harmonic vibrations (cm^-1): 78, 99, 205, 265, 362, 400, 490, 538, 677, 710, 762, 795, 920, 978, 998, 1058, 1098, 1148, 1194, 1254, 1290, 1310, 1340, 1372, 1491, 1889, 3079, 3107, 3168, 3170
Zero-point energy: 211 kJ/mol
Entropy at 298.15 K (vibrations below 60 cm^-1 counted as 60): 363.0 J/(mol K)
Rotational constants (GHz): 2.650, 0.948, 0.784

12
O=C1O[C@H](Cl)C[C@H]1Cl C4H4Cl2O2
H -0.2611 1.0778 -1.3532
Cl -1.9619 -1.4095 -0.7096
H 0.0021 0.5974 1.6382
C 0.3294 0.8942 -0.4579
C 1.2117 -0.3232 -0.7168
C -0.5346 0.4408 0.7028
O 2.2480 -0.3921 -1.2889
C -0.6264 -1.0524 0.4287
Cl 1.2835 2.3392 -0.1389
H -1.5050 0.9214 0.7507
H -0.7897 -1.6772 1.2972
O 0.6039 -1.4164 -0.1523

### O=C1O[C@H](Cl)C[C@@H]1Cl, C4H4Cl2O2

Harmonic vibrations (cm^-1): 75, 92, 195, 272, 355, 378, 492, 639, 676, 688, 776, 786, 878, 969, 1004, 1044, 1100, 1162, 1209, 1247, 1274, 1321, 1344, 1376, 1478, 1878, 3072, 3151, 3160, 3168
Zero-point energy: 211 kJ/mol
Entropy at 298.15 K (vibrations below 60 cm^-1 counted as 60): 363.0 J/(mol K)
Rotational constants (GHz): 1.892, 1.304, 0.988

12
O=C1O[C@H](Cl)C[C@@H]1Cl C4H4Cl2O2
C -1.1550 -0.5014 -0.2423
H -1.6733 -1.4400 -0.3926
C 0.9787 0.4058 0.3030
C -0.0783 -0.5395 0.8387
C 0.7246 0.3998 -1.2006
H -0.4550 -0.2685 1.8182
H 1.9987 0.1026 0.5083
H 0.3337 -1.5485 0.8751
O -0.4929 -0.1757 -1.4431
Cl 0.8020 2.0716 0.9021
Cl -2.4188 0.7084 0.1035
O 1.4355 0.7854 -2.0704

### O=C1O[C@H](Cl)C[C@@H]1c1ccccc1, C10H9ClO2

Harmonic vibrations (cm^-1): 15, 50, 87, 126, 155, 276, 284, 355, 378, 406, 480, 496, 561, 626, 673, 682, 706, 713, 756, 793, 814, 854, 894, 926, 960, 987, 1007, 1009, 1019, 1050, 1054, 1102, 1107, 1162, 1174, 1195, 1210, 1224, 1239, 1309, 1315, 1337, 1345, 1370, 1376, 1486, 1489, 1536, 1633, 1654, 1867, 3069, 3090, 3151, 3159, 3166, 3184, 3192, 3200, 3210
Zero-point energy: 447 kJ/mol
Entropy at 298.15 K (vibrations below 60 cm^-1 counted as 60): 432.7 J/(mol K)
Rotational constants (GHz): 1.120, 0.547, 0.483

22
O=C1O[C@H](Cl)C[C@@H]1c1ccccc1 C10H9ClO2
C 0.9547 1.2730 1.6421
H 2.8345 -1.1623 2.2422
H 0.4376 -1.9418 1.0899
Cl 2.7691 -1.0304 -0.0839
C -0.0037 1.0624 -1.0626
H 0.5146 -1.3414 2.7569
C -2.0877 -0.6438 -1.7526
H -2.0524 -1.2605 0.2988
H 0.8013 1.7381 -0.8081
C -0.0671 0.1910 1.3392
C 0.6892 -1.0884 1.7112
H -0.9162 0.3558 2.0010
H -1.8928 0.1646 -3.7334
H -0.0399 1.6826 -3.1123
C -0.5587 0.2321 -0.0941
O 0.7883 2.4460 1.7583
C -0.4828 1.0346 -2.3693
C -1.5224 0.1830 -2.7185
H -2.9019 -1.3058 -2.0120
O 2.1957 0.7064 1.7991
C 2.1484 -0.6781 1.5585
C -1.6076 -0.6171 -0.4504